Enthalpies of homolysis of COCC(N)C(=O)NCN(C)C (computed, isolated molecules, 298.15 K, from a machine-learned potential, ±0.02 eV)

bond: radicals formed, enthalpy of homolysis (eV)
C-C: [CH2]OC + CN(C)CNC(=O)[CH]N, 3.145
C-N: [CH2]NC(=O)C(N)COC + C[N]C, 3.275
C-N: C[N]CNC(=O)C(N)COC + [CH3], 3.492
C-C: COC[CH]N + CN(C)CN[C]=O, 3.594
C-O: [CH3] + CN(C)CNC(=O)C(N)C[O], 3.645
C-N: COC[CH]C(=O)NCN(C)C + [NH2], 3.714
C-H: COC[C](N)C(=O)NCN(C)C + [H], 3.754
C-O: C[O] + [CH2]C(N)C(=O)NCN(C)C, 3.802
C-N: COCC(N)C([NH])=O + [CH2]N(C)C, 4.025
C-H: COCC(N)C(=O)N[CH]N(C)C + [H], 4.036
C-H: [CH2]N(C)CNC(=O)C(N)COC + [H], 4.042
C-H: CO[CH]C(N)C(=O)NCN(C)C + [H], 4.173
C-H: [CH2]OCC(N)C(=O)NCN(C)C + [H], 4.200
C-N: COCC(N)[C]=O + CN(C)C[NH], 4.312
N-H: COCC([NH])C(=O)NCN(C)C + [H], 4.415
N-H: COCC(N)C(=O)[N]CN(C)C + [H], 4.852